# Computed enthalpies of isomers (isolated molecules, 298.15 K, from a machine-learned potential, ±0.009 eV)

## C4H8Cl2O2

isomer	enthalpy above the lowest of these (eV)
O[C@H](CCl)[C@H](O)CCl	0.006
O[C@@H](CCl)[C@H](O)CCl	0.000

## C9H15F2NO3

isomer	enthalpy above the lowest of these (eV)
CO[C@H]1CC[C@@H](C(F)F)C[C@@H]([N+](=O)[O-])C1	0.088
CO[C@H]1CC[C@H](C(F)F)C[C@@H]([N+](=O)[O-])C1	0.065
CO[C@H]1CC[C@H](C(F)F)C[C@H]([N+](=O)[O-])C1	0.046
CO[C@H]1CC[C@@H](C(F)F)C[C@H]([N+](=O)[O-])C1	0.000